Reaction enthalpies from bond strengths, computed (gas phase, 298.15 K, bond dissociation enthalpies in kcal/mol, ±0.5 kcal/mol):

CSc1nn[nH]n1 + CCl → C + ClCSc1nn[nH]n1
Broken: H-C in CSc1nn[nH]n1 95.9, C-Cl in CCl 83.6
Formed: H-C in C 104.7, C-Cl in ClCSc1nn[nH]n1 75.8
ΔH = 179.5 - 180.5 = -1.0 kcal/mol

C=CCC=CC(=O)CCl + BrBr → C=CCBr + O=C(C=CBr)CCl
Broken: C-C in C=CCC=CC(=O)CCl 87.7, Br-Br in BrBr 46.0
Formed: C-Br in C=CCBr 56.1, C-Br in O=C(C=CBr)CCl 80.0
ΔH = 133.7 - 136.1 = -2.4 kcal/mol